Bond dissociation enthalpies (calculated, gas phase, 298.15 K, some bonds left out, ±0.5 kcal/mol)

**C#Cc1ccc(C(=O)O)cc1OC**

| bond | radicals formed | bond dissociation enthalpy (kcal/mol) |
| --- | --- | --- |
| C-C | [C]#C + COc1[c]ccc(C(=O)O)c1 | 139.4 |
| C-H | [C]#Cc1ccc(C(=O)O)cc1OC + [H] | 130.7 |
| C-H | C#Cc1c[c]c(C(=O)O)cc1OC + [H] | 114.9 |
| C-H | C#Cc1[c]cc(C(=O)O)cc1OC + [H] | 114.3 |
| C-H | C#Cc1ccc(C(=O)O)[c]c1OC + [H] | 114.2 |
| O-H | C#Cc1ccc(C([O])=O)cc1OC + [H] | 109.7 |
| C-O | C#Cc1ccc([C]=O)cc1OC + [OH] | 109.7 |
| C-C | C#Cc1cc[c]cc1OC + O=[C]O | 107.1 |
| C-O | C#Cc1[c]cc(C(=O)O)cc1 + C[O] | 103.2 |
| C-H | C#Cc1ccc(C(=O)O)cc1O[CH2] + [H] | 98.5 |
| C-O | C#Cc1ccc(C(=O)O)cc1[O] + [CH3] | 66.0 |

**COC(=O)C(C)N**

| bond | radicals formed | bond dissociation enthalpy (kcal/mol) |
| --- | --- | --- |
| C-H | [CH2]C(N)C(=O)OC + [H] | 102.4 |
| N-H | COC(=O)C(C)[NH] + [H] | 101.2 |
| C-O | C[O] + CC(N)[C]=O | 99.4 |
| C-H | [CH2]OC(=O)C(C)N + [H] | 99.4 |
| C-C | CO[C]=O + C[CH]N | 86.4 |
| C-N | C[CH]C(=O)OC + [NH2] | 79.8 |
| C-H | COC(=O)[C](C)N + [H] | 79.1 |
| C-C | COC(=O)[CH]N + [CH3] | 71.2 |

**CCc1ccccc1Cl**

| bond | radicals formed | bond dissociation enthalpy (kcal/mol) |
| --- | --- | --- |
| C-H | CCc1ccc[c]c1Cl + [H] | 114.1 |
| C-H | CCc1c[c]ccc1Cl + [H] | 113.2 |
| C-H | CCc1cc[c]cc1Cl + [H] | 113.1 |
| C-H | CCc1[c]cccc1Cl + [H] | 112.5 |
| C-C | [CH2]C + Clc1[c]cccc1 | 104.5 |
| C-H | [CH2]Cc1ccccc1Cl + [H] | 102.2 |
| C-Cl | CCc1[c]cccc1 + [Cl] | 97.3 |
| C-H | C[CH]c1ccccc1Cl + [H] | 87.9 |
| C-C | [CH3] + [CH2]c1ccccc1Cl | 77.9 |

**C=C(C=O)C1CC1**

| bond | radicals formed | bond dissociation enthalpy (kcal/mol) |
| --- | --- | --- |
| C-C | C=[C]C=O + [CH]1CC1 | 113.2 |
| C-H | [CH]=C(C=O)C1CC1 + [H] | 113.0 |
| C-H | C=C(C=O)C1[CH]C1 + [H] | 108.5 |
| C-H | C=C(C=O)[C]1CC1 + [H] | 96.7 |
| C-C | C=[C]C1CC1 + [CH]=O | 94.1 |
| C-H | C=C([C]=O)C1CC1 + [H] | 90.7 |

**CC(=O)CCCS**

| bond | radicals formed | bond dissociation enthalpy (kcal/mol) |
| --- | --- | --- |
| C-H | CC(=O)C[CH]CS + [H] | 99.2 |
| C-H | [CH2]C(=O)CCCS + [H] | 97.1 |
| C-H | CC(=O)CC[CH]S + [H] | 94.3 |
| C-H | CC(=O)[CH]CCS + [H] | 92.9 |
| S-H | CC(=O)CCC[S] + [H] | 86.8 |
| C-C | [CH3] + O=[C]CCCS | 85.1 |
| C-C | C[C]=O + [CH2]CCS | 84.5 |
| C-C | [CH2]CC(C)=O + [CH2]S | 84.1 |
| C-C | [CH2]C(C)=O + [CH2]CS | 84.0 |
| C-S | [CH2]CCC(C)=O + [SH] | 75.6 |

**CN(C)c1cccc(NCCO)c1**

| bond | radicals formed | bond dissociation enthalpy (kcal/mol) |
| --- | --- | --- |
| C-H | CN(C)c1cc[c]c(NCCO)c1 + [H] | 113.3 |
| C-H | CN(C)c1[c]ccc(NCCO)c1 + [H] | 112.3 |
| C-H | CN(C)c1c[c]cc(NCCO)c1 + [H] | 112.1 |
| C-H | CN(C)c1[c]c(NCCO)ccc1 + [H] | 110.7 |
| O-H | CN(C)c1cccc(NCC[O])c1 + [H] | 105.7 |
| C-N | CN(C)c1c[c]ccc1 + [NH]CCO | 99.5 |
| C-O | [CH2]CNc1cccc(N(C)C)c1 + [OH] | 95.6 |
| C-N | C[N]C + OCCNc1c[c]ccc1 | 94.3 |
| C-H | CN(C)c1cccc(NC[CH]O)c1 + [H] | 93.4 |
| C-H | CN(C)c1cccc(N[CH]CO)c1 + [H] | 89.9 |
| C-H | [CH2]N(C)c1cccc(NCCO)c1 + [H] | 89.8 |
| N-H | CN(C)c1cccc([N]CCO)c1 + [H] | 86.9 |
| C-C | [CH2]Nc1cccc(N(C)C)c1 + [CH2]O | 78.8 |
| C-N | CN(C)c1cccc([NH])c1 + [CH2]CO | 74.3 |
| C-N | [CH3] + C[N]c1cccc(NCCO)c1 | 69.2 |